## (B2O3)2 clusters (±0.05 eV), calculated

| isomer | shape | neighbours per atom | relative energy (eV) |
| --- | --- | --- | --- |
| A | flat | 2.0 | 0.0 |
| B | flat | 1.8 | 0.5 |
| C | flat | 1.8 | 0.6 |
| D | flat | 2.2 | 4.0 |
| E | flat | 2.0 | 4.1 |
| F | flat | 2.0 | 4.2 |
| G | flat | 2.0 | 4.4 |

Isomer A (Å):
10
B4O6
O      -2.173      1.740     -0.583
B       0.498     -0.569      0.038
O       1.722     -1.062      0.491
O      -0.007      0.668      0.178
B      -1.150      1.203     -0.234
O      -0.019     -1.709     -0.582
B       2.865     -3.960      0.133
O       3.897     -4.484      0.473
O       1.711     -3.438     -0.269
B       1.205     -2.202     -0.129

Neighbours:
B: 2 with 3 O, 2 with 2 O
O: 4 with 2 B, 2 with 1 B

Isomer B (Å):
O -1.547 -1.481 -1.111
O -3.849 -1.677 -0.066
B 0.758 -0.236 1.411
O -0.281 -0.664 0.701
B 0.921 -1.422 -2.646
O 0.758 -1.070 -1.374
O 1.676 0.158 2.088
B -0.357 -1.072 -0.595
B -2.745 -1.576 -0.544
O 1.109 -1.733 -3.796

Neighbours:
B: 3 with 2 O, 1 with 3 O
O: 3 with 2 B, 3 with 1 B

Isomer C (Å):
10
B4O6
O       2.159      2.346     -0.254
B      -0.293     -0.345      0.044
O       2.970     -1.682     -0.927
O      -3.548      0.706      1.094
O       0.533     -1.355     -0.329
B       1.810     -1.506     -0.641
B       1.174      1.675     -0.067
B      -2.596      0.060      0.730
O      -1.575     -0.689      0.332
O       0.076      0.963      0.145

Neighbours:
B: 3 with 2 O, 1 with 3 O
O: 3 with 1 B, 3 with 2 B

## (MgCl2)4 clusters (±0.5 kcal/mol)

isomer	shape	neighbours per atom	relative energy (kcal/mol)
A	long	2.7	0
B	long	2.3	2
C	compact	2.7	4
D	long	2.5	6
E	long	2.7	12
F	compact	2.7	13
G	long	2.7	14

Isomer A (Å):
atom,x,y,z
Cl,-2.540,3.527,2.549
Mg,1.473,0.691,0.575
Cl,0.820,0.149,-1.696
Mg,1.600,-2.203,-1.153
Cl,-0.616,0.037,1.621
Mg,-1.395,2.390,1.083
Mg,-1.270,-0.501,-0.650
Cl,2.708,-1.234,0.769
Cl,2.734,-3.359,-2.613
Cl,-0.729,-2.730,-0.757
Cl,-2.501,1.428,-0.844
Cl,0.934,2.920,0.692

Neighbours:
Cl: 4 with 2 Mg, 2 with 1 Mg, 2 with 3 Mg
Mg: 4 with 4 Cl

Isomer B (Å):
Cl 3.222 0.095 0.961
Cl -4.048 0.097 0.936
Cl -0.418 -1.207 2.084
Mg 3.836 1.525 2.702
Cl -6.540 -2.013 -1.606
Cl 5.752 2.157 3.498
Mg -1.818 -0.392 0.391
Mg 0.999 0.578 1.541
Cl -2.424 -1.868 -1.330
Mg -4.639 -1.363 -0.788
Cl 1.629 2.027 3.277
Cl -0.404 1.396 -0.146

Neighbours:
Cl: 6 with 2 Mg, 2 with 1 Mg
Mg: 2 with 3 Cl, 2 with 4 Cl

Isomer C (Å):
atom,x,y,z
Cl,1.406,-2.614,-0.007
Mg,0.058,-1.765,-1.803
Cl,0.264,0.545,-0.557
Mg,0.917,-0.869,1.417
Cl,1.506,1.034,2.573
Cl,-2.192,2.073,1.239
Mg,0.172,2.494,1.210
Mg,-1.997,-0.054,0.378
Cl,0.933,4.454,0.648
Cl,-2.288,-1.578,-1.327
Cl,0.753,-1.893,-3.861
Cl,-1.242,-1.340,2.173

Neighbours:
Cl: 5 with 2 Mg, 2 with 1 Mg, 1 with 4 Mg
Mg: 4 with 4 Cl

## (MgS)5 clusters (±0.5 kcal/mol)

isomer  shape      neighbours per atom  relative energy (kcal/mol)
A       compact    2.8                  0
B       compact    3.0                  2
C       long       2.6                  36
D       long       2.6                  36
E       long       2.4                  41
F       long       2.6                  49
G       flattened  2.0                  51

Isomer A (Å):
atom,x,y,z
S,2.657,-0.088,0.747
Mg,0.785,-0.406,-0.718
S,-3.666,0.988,0.619
Mg,0.973,-1.108,2.082
S,-0.198,0.750,3.037
Mg,-1.897,-0.187,1.567
S,0.192,1.950,-1.005
Mg,1.092,1.659,1.250
S,-0.601,-1.935,0.476
Mg,-2.080,1.926,-0.622

Neighbours:
Mg: 4 with 3 S, 1 with 2 S
S: 4 with 3 Mg, 1 with 2 Mg

Isomer B (Å):
atom,x,y,z
Mg,1.857,0.507,-1.095
S,-1.486,0.687,1.526
Mg,0.445,1.898,0.874
S,-0.196,2.081,-1.701
Mg,-0.776,-0.074,-2.671
S,-2.852,-0.605,-1.698
Mg,-2.258,1.394,-0.607
S,2.686,1.530,0.759
Mg,-1.087,-1.131,-0.057
S,0.763,-1.534,-1.603

Neighbours:
Mg: 5 with 3 S
S: 3 with 3 Mg, 1 with 4 Mg, 1 with 2 Mg

Isomer C (Å):
10
Mg5S5
Mg      1.453      0.957     -0.620
S       2.115      2.451      1.046
Mg      0.637      3.585     -0.192
S      -0.084      2.486     -2.064
Mg     -1.041      0.357     -2.209
S      -2.962     -0.973     -2.089
Mg     -3.924     -1.889     -0.227
S      -2.549     -3.141      1.016
Mg     -1.190     -2.214     -0.639
S       0.721     -1.114     -1.449

Neighbours:
Mg: 3 with 3 S, 2 with 2 S
S: 3 with 3 Mg, 2 with 2 Mg